**Conformers (calculated, gas phase, atoms numbered as in the SMILES, hydrogens last, machine-learned potential, ±0.4 kJ/mol)**

COC(=N)Cc1ccc(C#N)cc1:

conformer: shape, ΔE (kJ/mol)
1: C1-O2-C3-N4 0°; O2-C3-C5-C6 -180°; C3-C5-C6-C7 -92°, 0.0
2: C1-O2-C3-N4 -2°; O2-C3-C5-C6 -70°; C3-C5-C6-C7 87°, 3.9
3: C1-O2-C3-N4 2°; O2-C3-C5-C6 77°; C3-C5-C6-C7 -101°, 9.8

COC(=N)Cc1ccncc1:

1: C1-O2-C3-N4 0°; O2-C3-C5-C6 179°; C3-C5-C6-C7 83°, 0.0
2: C1-O2-C3-N4 -2°; O2-C3-C5-C6 -74°; C3-C5-C6-C7 -99°, 4.5
3: C1-O2-C3-N4 -2°; O2-C3-C5-C6 -72°; C3-C5-C6-C7 95°, 4.8

COC(=O)C(=N)CB(O)O:

1: C1-O2-C3-O4 0°; O2-C3-C5-N6 179°; C3-C5-C7-B8 -179°; C5-C7-B8-O9 179°; C7-B8-O9-H17 180°; hydrogen bond N6-H···O4 2.24 Å; hydrogen bond O10-H···N6 1.88 Å, 0.0
2: C1-O2-C3-O4 1°; O2-C3-C5-N6 14°; C3-C5-C7-B8 -72°; C5-C7-B8-O9 -124°; C7-B8-O9-H17 -178°; hydrogen bond O10-H···O4 1.89 Å, 10.9
3: C1-O2-C3-O4 0°; O2-C3-C5-N6 179°; C3-C5-C7-B8 -180°; C5-C7-B8-O9 180°; C7-B8-O9-H17 0°; hydrogen bond N6-H···O4 2.24 Å; hydrogen bond O10-H···N6 1.89 Å, 13.5

COC(=O)C(=N)CC#N:

1: C1-O2-C3-O4 -2°; O2-C3-C5-N6 174°; C3-C5-C7-C8 -64°, 0.0
2: C1-O2-C3-O4 0°; O2-C3-C5-N6 -11°; C3-C5-C7-C8 -68°, 3.0
3: C1-O2-C3-O4 0°; O2-C3-C5-N6 19°; C3-C5-C7-C8 71°, 17.0
4: C1-O2-C3-O4 2°; O2-C3-C5-N6 -157°; C3-C5-C7-C8 59°, 23.1

COC(=O)C(=N)C[C@H]1CO1:

1: C1-O2-C3-O4 -4°; O2-C3-C5-N6 170°; C3-C5-C7-C8 -78°; C5-C7-C8-C9 -42°, 0.0
2: C1-O2-C3-O4 0°; O2-C3-C5-N6 179°; C3-C5-C7-C8 179°; C5-C7-C8-C9 96°; hydrogen bond N6-H···O4 2.28 Å, 1.9
3: C1-O2-C3-O4 1°; O2-C3-C5-N6 -16°; C3-C5-C7-C8 -82°; C5-C7-C8-C9 -43°, 2.9
4: C1-O2-C3-O4 0°; O2-C3-C5-N6 -179°; C3-C5-C7-C8 73°; C5-C7-C8-C9 90°; hydrogen bond N6-H···O4 2.28 Å, 4.1
5: C1-O2-C3-O4 0°; O2-C3-C5-N6 -2°; C3-C5-C7-C8 179°; C5-C7-C8-C9 95°, 4.5

COC(=O)CC(=N)C1CC1:

1: C1-O2-C3-O4 -2°; O2-C3-C5-C6 -80°; C3-C5-C6-N7 -101°; C5-C6-C8-C9 -144°, 0.0
2: C1-O2-C3-O4 -1°; O2-C3-C5-C6 177°; C3-C5-C6-N7 117°; C5-C6-C8-C9 -158°, 1.2
3: C1-O2-C3-O4 2°; O2-C3-C5-C6 72°; C3-C5-C6-N7 -131°; C5-C6-C8-C9 -168°, 1.5
4: C1-O2-C3-O4 -1°; O2-C3-C5-C6 176°; C3-C5-C6-N7 118°; C5-C6-C8-C9 150°, 1.7
5: C1-O2-C3-O4 2°; O2-C3-C5-C6 -163°; C3-C5-C6-N7 -110°; C5-C6-C8-C9 -170°, 2.9